# Computed conformers (gas phase, atoms numbered as in the SMILES, hydrogens last, ±0.4 kJ/mol)

## O=C(/C=C(/O)CCl)CCl

| conformer | shape | relative energy (kJ/mol) |
| --- | --- | --- |
| 1 | O1-C2-C3-C4 -2°; C3-C4-O5-H11 179°; C3-C4-C6-Cl7 -178°; O1-C2-C8-Cl9 140° | 0.00 |
| 2 | O1-C2-C3-C4 2°; C3-C4-O5-H11 -179°; C3-C4-C6-Cl7 177°; O1-C2-C8-Cl9 -1° | 3.77 |
| 3 | O1-C2-C3-C4 -2°; C3-C4-O5-H11 4°; C3-C4-C6-Cl7 -106°; O1-C2-C8-Cl9 135° | 10.48 |

## O=C(/C=C(/O)CF)CC(F)F

| conformer | shape | relative energy (kJ/mol) |
| --- | --- | --- |
| 1 | O1-C2-C3-C4 -1°; C3-C4-O5-H13 179°; C3-C4-C6-F7 -179°; O1-C2-C8-C9 20°; C2-C8-C9-F10 72° | 0.00 |
| 2 | O1-C2-C3-C4 -1°; C3-C4-O5-H13 179°; C3-C4-C6-F7 -179°; O1-C2-C8-C9 38°; C2-C8-C9-F10 70° | 0.10 |
| 3 | O1-C2-C3-C4 0°; C3-C4-O5-H13 -180°; C3-C4-C6-F7 -180°; O1-C2-C8-C9 -49°; C2-C8-C9-F10 173° | 0.36 |
| 4 | O1-C2-C3-C4 -1°; C3-C4-O5-H13 180°; C3-C4-C6-F7 -179°; O1-C2-C8-C9 -55°; C2-C8-C9-F10 -68° | 0.59 |
| 5 | O1-C2-C3-C4 -2°; C3-C4-O5-H13 179°; C3-C4-C6-F7 -178°; O1-C2-C8-C9 108°; C2-C8-C9-F10 67° | 7.40 |

## O=C(/C=C(\O)CF)CC(F)F

| conformer | shape | relative energy (kJ/mol) |
| --- | --- | --- |
| 1 | O1-C2-C3-C4 0°; C3-C4-O5-H13 0°; C3-C4-C6-F7 0°; O1-C2-C8-C9 -37°; C2-C8-C9-F10 -70°; hydrogen bond O5-H···O1 1.65 Å | 0.00 |
| 2 | O1-C2-C3-C4 0°; C3-C4-O5-H13 0°; C3-C4-C6-F7 -1°; O1-C2-C8-C9 112°; C2-C8-C9-F10 -51°; hydrogen bond O5-H···O1 1.65 Å | 7.13 |
| 3 | O1-C2-C3-C4 -1°; C3-C4-O5-H13 0°; C3-C4-C6-F7 -3°; O1-C2-C8-C9 107°; C2-C8-C9-F10 65°; hydrogen bond O5-H···O1 1.66 Å | 7.21 |